# Tautomers (computed, isolated molecules, 298.15 K, ±0.02 eV)

tautomer A: tautomer B; ΔH (A to B) (eV); ΔG (A to B) (eV)
C=C(O)N=c1cc(Cl)cc[nH]1: CC(=O)Nc1cc(Cl)ccn1; -1.494; -1.531
CC(O)=Nc1cc(Cl)ccn1: CC(=O)Nc1cc(Cl)ccn1; -0.263; -0.304
C=C(O)Nc1cc(Cl)ccn1: CC(=O)Nc1cc(Cl)ccn1; -0.936; -0.975
CC(=O)N=c1cc(Cl)cc[nH]1: CC(=O)Nc1cc(Cl)ccn1; -0.370; -0.394
C=C(O)n1cncn1: CC(=O)n1cncn1; -0.778; -0.799
C=C(O)C1C=CC(=CC)N=C1: CCc1ccc(C(C)=O)cn1; -1.726; -1.742
CC=c1ccc(=C(C)O)cn1: CCc1ccc(C(C)=O)cn1; -1.206; -1.210
CC=C1C=CC(C(C)=O)C=N1: CCc1ccc(C(C)=O)cn1; -1.243; -1.237
[N-]=[N+]=NC=C(O)O: [N-]=[N+]=NCC(=O)O; -0.907; -0.885
O=C(O)C(O)=CCl: O=C(O)C(=O)CCl; -0.064; -0.086
N#Cc1ccc(C2OC2C(=N)O)cc1: N#Cc1ccc(C2OC2C(N)=O)cc1; -0.542; -0.551
N#Cc1ccc(C2OC2=C(N)O)cc1: N#Cc1ccc(C2OC2C(N)=O)cc1; -1.681; -1.661